Calculated positions (Å) and forces (kJ/mol/Å, ±0.9), one bond to hydrogen stretched or pressed. Atoms in the order of the SMILES, hydrogens last

molecule,bond,relaxed length (Å),length (Å),"force on H, away from its neighbour (kJ/mol/Å)",energy above the relaxed shape (kJ/mol)
CC(=O)C/C=C/C=C/N,C4–H14,1.091,1.201,-252.3,15.4

CC(=O)C/C=C/C=C/N:

Positions:
C1 -1.785 -1.738 1.839
C2 -2.287 -1.663 0.421
O3 -3.467 -1.610 0.154
C4 -1.227 -1.622 -0.669
C5 -0.697 -0.226 -0.802
C6 0.566 0.130 -0.519
C7 1.087 1.475 -0.622
C8 2.366 1.774 -0.342
N9 2.915 3.048 -0.330
H10 -1.336 -2.718 2.006
H11 -1.008 -0.992 2.001
H12 -2.605 -1.590 2.534
H13 -1.700 -1.950 -1.594
H14 -0.329 -2.371 -0.393
H15 -1.405 0.531 -1.122
H16 1.264 -0.640 -0.199
H17 0.405 2.260 -0.933
H18 3.047 0.992 -0.030
H19 3.894 3.093 -0.553
H20 2.383 3.747 -0.821

Forces:
C1 -0.5 -1.4 1.2
C2 6.7 -6.5 5.2
O3 3.3 0.4 -3.4
C4 165.8 -139.4 52.8
C5 13.1 -5.8 4.7
C6 -2.2 0.4 -1.0
C7 -3.9 -0.4 -2.0
C8 4.3 2.6 1.7
N9 -1.1 -1.6 0.0
H10 -0.6 1.0 -0.3
H11 1.1 0.6 -0.1
H12 -0.6 0.5 0.5
H13 5.9 -6.1 0.2
H14 -189.0 156.5 -58.5
H15 -1.7 -1.4 -0.8
H16 -0.9 0.5 -0.2
H17 0.9 -0.1 0.7
H18 -0.6 0.4 -0.4
H19 0.4 0.1 0.1
H20 0.1 -0.1 -0.2